A molecule relaxed and distorted, calculated positions (bohr). Atoms in the order of the SMILES, hydrogens last

## CC(=O)N/C=C/N(C)CCN

0.0405 hartree higher:
atom x y z
C1 -8.340 2.374 -0.951
C2 -5.417 2.314 -1.751
O3 -4.953 2.941 -3.844
N4 -3.852 1.671 0.033
C5 -1.125 1.515 -0.332
C6 0.396 0.626 1.422
N7 3.027 0.732 1.108
C8 3.992 1.680 -1.165
C9 4.454 -1.315 2.356
C10 4.534 -3.823 0.885
N11 2.138 -4.793 0.628
H12 -9.270 1.230 -2.180
H13 -8.408 1.597 1.012
H14 -8.936 4.209 -1.110
H15 -4.475 1.200 1.764
H16 -0.626 2.231 -2.196
H17 -0.251 -0.248 3.089
H18 3.400 3.671 -1.641
H19 3.558 0.511 -2.702
H20 6.164 1.793 -0.920
H21 6.310 -0.541 2.578
H22 3.582 -1.653 4.188
H23 5.832 -5.072 1.866
H24 5.550 -3.367 -1.017
H25 1.015 -3.688 -0.439
H26 2.016 -6.432 -0.268

Relaxed:
atom x y z
C1 -8.235 2.364 -0.900
C2 -5.506 2.355 -1.724
O3 -4.864 2.972 -3.848
N4 -3.812 1.635 0.075
C5 -1.198 1.570 -0.390
C6 0.449 0.716 1.339
N7 3.061 0.791 1.134
C8 4.066 1.687 -1.237
C9 4.456 -1.253 2.328
C10 4.541 -3.704 0.823
N11 2.012 -4.785 0.596
H12 -9.322 1.238 -2.231
H13 -8.512 1.628 1.000
H14 -8.936 4.294 -0.987
H15 -4.456 1.148 1.790
H16 -0.685 2.304 -2.217
H17 -0.225 -0.063 3.110
H18 3.383 3.595 -1.598
H19 3.523 0.502 -2.851
H20 6.119 1.735 -1.119
H21 6.383 -0.593 2.652
H22 3.590 -1.624 4.161
H23 5.728 -5.042 1.850
H24 5.461 -3.353 -1.000
H25 0.896 -3.648 -0.462
H26 2.088 -6.472 -0.297